Reaction enthalpies from bond strengths, calculated (isolated molecules, 298.15 K, bond dissociation enthalpies in kJ/mol, ±2 kJ/mol)

C#CCC1=CC1 + hydrogen peroxide, OO → OC1=CC1 + hydroxymethylacetylene, C#CCO
Broken: C-C in C#CCC1=CC1 372.2, O-O in hydrogen peroxide, OO 209.5
Formed: C-O in OC1=CC1 444.3, C-O in hydroxymethylacetylene, C#CCO 337.1
ΔH = 581.7 - 781.4 = -199.7 kJ/mol

CC(=O)CCCC(=O)O + hydrogen bromide, Br → CC(=O)CC(Br)CC(=O)O + hydrogen, [H][H]
Broken: C-H in CC(=O)CCCC(=O)O 418.9, Br-H in hydrogen bromide, Br 364.7
Formed: C-Br in CC(=O)CC(Br)CC(=O)O 293.0, H-H in hydrogen, [H][H] 435.4
ΔH = 783.6 - 728.4 = 55.2 kJ/mol

O=C(C(=O)C1CCC1)c1ccncc1 + hydrogen peroxide, OO → O=C(O)c1ccncc1 + carboxycyclobutane, O=C(O)C1CCC1
Broken: C-C in O=C(C(=O)C1CCC1)c1ccncc1 306.3, O-O in hydrogen peroxide, OO 209.5
Formed: C-O in O=C(O)c1ccncc1 461.4, C-O in carboxycyclobutane, O=C(O)C1CCC1 455.9
ΔH = 515.8 - 917.3 = -401.5 kJ/mol